Reaction thermochemistry (computed, gas phase, 298.15 K, ±3 kJ/mol)

reaction: reaction enthalpy (kJ/mol) | ΔG (kJ/mol)
- O=P(O)(O)OC=COc1ccccc1 + hydrogen, [H][H] = O=P(O)(O)OCCOc1ccccc1: -127.0 | -89.7
- O=P(O)(O)OC=COc1ccccc1 + nitric acid, O[N+](=O)[O-] = O=[N+]([O-])c1ccccc1OC=COP(=O)(O)O + water, O: -109.7 | -99.5
- O=P(O)(O)OC=COc1ccccc1 + chlorine, ClCl = O=P(O)(O)OC=COc1cccc(Cl)c1 + hydrogen chloride, Cl: -109.6 | -110.9
- O=P(O)(O)OC=COc1ccccc1 + water, O = phosphoric acid, O=P(O)(O)O + OC=COc1ccccc1: -5.3 | -14.7
- O=P(O)(O)OC=COc1ccccc1 + hydrogen chloride, Cl = O=P(O)(O)OC(Cl)COc1ccccc1: -59.9 | -14.3
- O=P(O)(O)OC=COc1ccccc1 + hydrogen chloride, Cl = O=P(O)(O)OCC(Cl)Oc1ccccc1: -67.3 | -23.9
- O=P(O)(O)OC=COc1ccccc1 + water, O = O=P(O)(O)OCC(O)Oc1ccccc1: -84.6 | -33.8
- O=P(O)(O)OC=COc1ccccc1 + water, O = O=P(O)(O)OC(O)COc1ccccc1: -76.0 | -26.1
- Oc1csc(Br)n1 + chlorine, ClCl = Oc1nc(Br)sc1Cl + hydrogen chloride, Cl: -96.6 | -95.3
- Oc1csc(Br)n1 + nitric acid, O[N+](=O)[O-] = O=[N+]([O-])c1sc(Br)nc1O + water, O: -115.3 | -107.3
- Oc1csc(Br)n1 + hydrogen chloride, Cl = Oc1csc(Cl)n1 + hydrogen bromide, Br: 4.7 | 4.8
- COc1ccc(C(C)C)cc1 + chlorine, ClCl = CC(C)c1ccc(OCCl)cc1 + hydrogen chloride, Cl: -126.8 | -123.7
- COc1ccc(C(C)C)cc1 + nitric acid, O[N+](=O)[O-] = COc1ccc(C(C)C)cc1[N+](=O)[O-] + water, O: -106.0 | -100.6
- COc1ccc(C(C)C)cc1 + chlorine, ClCl = COc1ccc(C(C)CCl)cc1 + hydrogen chloride, Cl: -121.8 | -119.7
- COc1ccc(C(C)C)cc1 + chlorine, ClCl = COc1ccc(C(C)C)cc1Cl + hydrogen chloride, Cl: -117.4 | -115.0
- COc1ccc(C(C)C)cc1 + methane, C = ethane, CC + CCc1ccc(OC)cc1: 16.2 | 10.9
- COc1ccc(C(C)C)cc1 + chlorine, ClCl = COc1ccc(C(C)C)c(Cl)c1 + hydrogen chloride, Cl: -122.3 | -119.8
- COc1ccc(C(C)C)cc1 + nitric acid, O[N+](=O)[O-] = COc1ccc(C(C)C)c([N+](=O)[O-])c1 + water, O: -118.0 | -111.2